A relaxed molecule, calculated positions (Å). Atoms in no particular order

| atom | x (Å) | y (Å) | z (Å) |
| --- | --- | --- | --- |
| O1 | 0.849 | -3.363 | -0.247 |
| N2 | -0.665 | 0.798 | 1.280 |
| S3 | 0.195 | -2.088 | -0.194 |
| H4 | 2.149 | -1.562 | 0.990 |
| H5 | -1.343 | 1.551 | 1.243 |
| F6 | -1.367 | 2.038 | -1.569 |
| H7 | 0.691 | -1.072 | 1.929 |
| H8 | 1.646 | 2.462 | -0.392 |
| H9 | 0.311 | 1.134 | -2.132 |
| F10 | 0.317 | 3.104 | -2.461 |
| O11 | 1.380 | 0.217 | 0.450 |
| O12 | -0.001 | -1.314 | -1.385 |
| H13 | -1.217 | -2.856 | 1.520 |
| C14 | -0.011 | 2.059 | -1.661 |
| C15 | 0.343 | 1.081 | 0.571 |
| H16 | -1.953 | -2.913 | -0.105 |
| C17 | -1.367 | -2.315 | 0.589 |
| H18 | 0.104 | 3.168 | 0.143 |
| H19 | -1.816 | -1.342 | 0.760 |
| C20 | 0.578 | 2.288 | -0.285 |
| C21 | 1.178 | -1.077 | 0.955 |

Bonds of each atom but hydrogen, with their lengths:
O1: S3 1.434
N2: H5 1.014, C15 1.264
S3: O1 1.434, O12 1.434, C17 1.762, C21 1.819
F6: C14 1.359
F10: C14 1.356
O11: C15 1.355, C21 1.404
O12: S3 1.434
C14: F6 1.359, H9 1.087, F10 1.356, C20 1.514
C15: N2 1.264, O11 1.355, C20 1.498
C17: S3 1.762, H13 1.087, H16 1.087, H19 1.085
C20: H8 1.087, C14 1.514, C15 1.498, H18 1.087
C21: S3 1.819, H4 1.086, H7 1.089, O11 1.404

Double bonds: O1=S3, N2=C15, S3=O12

SMILES: CS(=O)(=O)COC(=N)CC(F)F

Atoms in the order of the SMILES: C17, S3, O12, O1, C21, O11, C15, N2, C20, C14, F10, F6